Distorted molecules, calculated positions (Å) and forces (kJ/mol/Å, ±0.9). Atoms in the order of the SMILES, hydrogens last

**C=C[C@H](N=C=O)c1ccco1**

Energy above the relaxed shape: 147.1 kJ/mol

atom x y z Fx Fy Fz
C1 -2.665 0.960 -0.340 31.4 187.4 350.7
C2 -1.816 0.025 -0.627 148.7 -29.8 424.7
C3 -0.876 -0.589 0.439 135.7 -228.2 -372.2
N4 -1.036 -0.017 1.667 81.2 303.7 426.9
C5 -0.598 0.961 2.281 50.8 221.5 -20.8
O6 -0.243 2.002 2.849 -152.2 -451.9 -185.8
C7 0.574 -0.590 -0.083 -253.0 410.1 108.2
C8 1.486 -1.453 -0.433 -65.6 -465.7 47.4
C9 2.566 -0.749 -0.846 552.0 -37.5 -255.2
C10 2.328 0.565 -0.791 -164.6 -163.8 101.3
O11 1.091 0.718 -0.280 -127.0 -68.5 28.8
H12 -3.320 1.261 -1.068 -151.2 101.1 -143.8
H13 -2.652 1.513 0.694 -26.1 -126.0 -211.5
H14 -1.761 -0.396 -1.524 14.8 -173.4 -353.6
H15 -1.040 -1.717 0.438 -42.8 126.1 42.7
H16 1.438 -2.569 -0.359 -13.4 132.9 -12.0
H17 3.529 -1.204 -1.255 -146.9 70.7 73.0
H18 2.886 1.409 -0.898 128.4 191.2 -48.9

**COCC(=O)C[C@H](O)[C@H]1CO1**

Energy above the relaxed shape: 33.3 kJ/mol

atom x y z Fx Fy Fz
C1 -1.546 -0.172 3.553 -0.4 -0.2 -1.3
O2 -0.988 -0.215 2.258 1.7 -1.2 1.5
C3 -1.525 0.785 1.434 -2.8 0.5 0.4
C4 -0.957 0.695 0.032 -3.0 8.5 -6.3
O5 -1.178 1.596 -0.749 -1.2 -5.9 5.5
C6 -0.173 -0.535 -0.329 5.0 7.4 3.4
C7 0.275 -0.567 -1.776 -13.8 -113.2 10.0
O8 0.775 -1.869 -2.017 -20.1 -54.7 1.0
C9 1.367 0.367 -2.075 -257.0 535.6 -5.7
C10 2.743 0.191 -1.828 154.9 -78.2 48.5
O11 2.204 0.117 -3.159 50.2 -76.8 -69.7
H12 -1.085 -0.968 4.129 0.1 0.0 0.2
H13 -1.348 0.789 4.036 0.3 -0.3 -0.4
H14 -2.628 -0.331 3.516 -0.4 0.1 0.9
H15 -2.616 0.685 1.351 1.7 0.6 -0.2
H16 -1.314 1.787 1.822 0.3 0.3 0.1
H17 -0.791 -1.410 -0.116 1.4 -0.4 -3.2
H18 0.682 -0.618 0.345 -1.0 -0.9 0.4
H19 -0.584 -0.365 -2.424 8.7 11.3 -2.2
H20 1.280 -1.811 -2.836 -2.1 -5.0 0.5
H21 0.989 1.494 -2.092 66.6 -228.0 19.4
H22 3.023 -0.764 -1.404 29.1 -5.8 -12.6
H23 3.426 1.014 -1.668 -18.4 6.4 9.8

**O=P(O)(O)OC1CCCC1**

Energy above the relaxed shape: 133.9 kJ/mol

atom x y z Fx Fy Fz
O1 1.471 -0.948 -2.375 29.4 206.1 283.2
P2 1.881 -0.070 -1.181 275.5 -472.8 -664.2
O3 2.611 1.208 -1.731 -45.5 89.5 -62.9
O4 2.973 -0.870 -0.326 101.0 -124.0 -108.7
O5 0.864 0.363 -0.200 12.2 347.0 14.0
C6 0.153 -0.514 0.511 -537.4 27.8 245.3
C7 -0.413 0.232 1.736 -75.1 45.1 -33.6
C8 -1.586 1.057 1.081 97.3 172.0 158.5
C9 -2.058 0.264 -0.140 -91.9 -3.0 222.1
C10 -1.165 -0.922 -0.180 127.2 -134.2 -52.9
H11 2.351 1.362 -2.679 34.4 -39.5 143.9
H12 3.452 -1.590 -0.900 -159.8 220.9 144.1
H13 0.679 -1.282 0.880 225.4 -294.3 61.7
H14 -0.801 -0.460 2.507 26.6 13.1 -53.3
H15 0.360 0.855 2.190 -16.6 1.9 2.3
H16 -2.387 1.277 1.826 57.4 -16.0 -58.8
H17 -1.121 2.072 0.798 -87.9 -137.7 20.2
H18 -1.963 0.923 -0.937 0.5 63.7 -183.3
H19 -3.103 -0.030 0.004 16.5 12.5 -34.2
H20 -0.965 -1.262 -1.183 9.1 -18.5 -44.2
H21 -1.564 -1.795 0.358 1.6 40.6 0.6

**CC[C@H]1NC(=O)[C@H]1[S@](C)=O**

Energy above the relaxed shape: 35.6 kJ/mol

atom x y z Fx Fy Fz
C1 -1.162 -0.958 2.655 -1.1 -1.3 2.7
C2 -1.099 -0.299 1.286 0.8 1.1 -3.5
C3 0.313 0.121 0.941 -0.8 0.2 -0.6
N4 1.252 -0.986 0.686 -1.3 0.5 -0.2
C5 1.589 -0.603 -0.576 -1.9 1.0 4.6
O6 2.336 -1.048 -1.408 3.1 -1.7 -4.1
C7 0.633 0.605 -0.501 1.1 -0.8 0.4
S8 -0.733 0.567 -1.675 -6.5 -9.9 1.7
C9 0.296 0.930 -3.097 -242.0 -540.1 -82.9
O10 -1.558 1.767 -1.398 1.5 2.0 -1.5
H11 -2.182 -1.248 2.901 0.4 -0.2 -0.3
H12 -0.812 -0.279 3.433 0.6 -0.1 0.2
H13 -0.547 -1.858 2.691 -0.6 1.2 -0.6
H14 -1.735 0.587 1.254 -0.2 -0.4 0.5
H15 -1.467 -0.985 0.521 0.7 0.0 0.5
H16 0.694 0.818 1.689 0.9 -0.1 0.7
H17 1.624 -1.714 1.272 -0.2 0.8 -0.9
H18 1.113 1.580 -0.571 0.9 1.3 0.4
H19 -0.356 0.928 -3.967 -1.4 -10.0 1.9
H20 1.063 0.159 -3.181 -6.0 -4.7 -0.9
H21 0.684 1.798 -2.978 251.9 560.9 81.6

**CC(=O)CCNC(=O)CC#N**

Energy above the relaxed shape: 33.9 kJ/mol

atom x y z Fx Fy Fz
C1 2.121 -0.800 -2.300 -79.3 10.2 -70.8
C2 1.008 0.035 -1.725 -68.6 -324.5 -54.3
O3 1.122 1.177 -1.487 45.6 337.8 67.2
C4 -0.296 -0.686 -1.448 -30.9 -147.5 72.3
C5 -1.347 0.183 -0.763 84.8 -94.8 133.5
N6 -0.938 0.627 0.587 14.9 -29.8 -64.9
C7 -1.062 -0.183 1.667 -143.4 -12.8 -216.5
O8 -1.661 -1.247 1.600 35.4 -6.8 37.2
C9 -0.603 0.348 2.955 216.8 -43.1 118.9
C10 0.159 1.596 2.931 -169.9 -249.5 -2.0
N11 0.727 2.569 2.831 153.5 252.8 -17.6
H12 1.760 -1.321 -3.206 27.4 20.2 40.5
H13 2.948 -0.161 -2.516 51.2 30.8 -28.0
H14 2.419 -1.531 -1.584 17.3 -64.3 48.9
H15 -0.704 -1.115 -2.378 14.8 30.8 10.2
H16 -0.106 -1.614 -0.819 -3.7 103.9 -54.3
H17 -1.532 1.027 -1.354 -26.2 130.5 -62.6
H18 -2.262 -0.362 -0.619 -30.7 -31.2 -9.8
H19 -0.309 1.402 0.634 20.9 34.1 -0.8
H20 0.071 -0.436 3.375 -55.1 49.4 -5.6
H21 -1.435 0.445 3.604 -74.7 3.7 58.6

**COc1ccc([C@H]2COC(=O)[C@H]2N)cc1**

Energy above the relaxed shape: 200.7 kJ/mol

atom x y z Fx Fy Fz
C1 -4.285 1.601 -0.084 -62.5 203.0 -119.0
O2 -3.047 2.256 0.152 129.9 -339.2 -25.5
C3 -1.955 1.261 -0.070 -201.7 931.7 241.4
C4 -0.762 1.882 0.127 247.6 150.2 131.5
C5 0.372 1.129 -0.010 215.3 12.6 -85.1
C6 0.295 -0.172 -0.530 42.4 -240.6 -2.7
C7 1.579 -1.130 -0.697 -112.6 437.0 279.7
C8 2.773 -0.312 -1.173 -7.3 -181.4 -104.8
O9 3.410 0.078 -0.024 148.3 148.0 303.2
C10 3.020 -0.586 1.147 102.4 63.7 -122.9
O11 3.448 -0.326 2.237 -42.9 -3.5 -87.5
C12 2.108 -1.668 0.686 -101.4 9.0 -170.1
N13 1.091 -2.035 1.618 6.0 -145.1 -323.7
C14 -0.979 -0.734 -0.804 240.0 249.9 148.2
C15 -2.071 0.090 -0.505 -175.6 -784.2 -312.2
H16 -4.524 0.758 0.514 31.1 -84.4 68.0
H17 -4.369 1.350 -1.158 -8.9 -4.9 46.2
H18 -5.019 2.373 0.145 -15.5 -11.8 -13.5
H19 -0.597 2.927 0.495 -85.3 -103.6 -46.4
H20 1.404 1.587 0.122 -146.4 -52.3 7.1
H21 1.293 -1.840 -1.346 -74.0 -266.3 -203.7
H22 3.465 -1.031 -1.676 -40.4 79.2 -29.2
H23 2.541 0.584 -1.776 8.7 -63.5 15.5
H24 2.750 -2.505 0.354 -20.7 -4.5 70.7
H25 0.458 -1.331 1.805 -125.6 172.2 31.6
H26 1.537 -2.308 2.401 127.4 -106.8 329.0
H27 -1.037 -1.744 -1.079 -42.1 -102.2 -50.8
H28 -3.005 -0.394 -0.747 -36.2 37.5 25.2

**CC(C)(C)C/C(O)=C/c1ccco1**

Energy above the relaxed shape: 523.0 kJ/mol

atom x y z Fx Fy Fz
C1 1.447 2.884 -1.478 621.6 26.9 428.4
C2 0.702 1.913 -0.740 -106.3 -169.7 335.7
C3 1.503 1.729 0.599 -917.9 273.4 163.2
C4 -0.587 2.568 -0.417 -197.6 101.7 380.4
C5 0.480 0.534 -1.499 59.2 198.1 225.2
C6 -0.328 -0.470 -0.778 282.5 -356.0 225.3
O7 -1.591 -0.324 -0.974 -414.9 -42.8 10.6
C8 0.229 -1.546 0.000 271.1 383.7 -250.7
C9 -0.465 -2.572 0.733 518.1 310.3 -27.1
C10 0.106 -3.423 1.598 -1181.6 -55.4 24.1
C11 -1.224 -4.249 1.917 25.8 339.1 -249.9
C12 -2.321 -3.657 1.271 656.6 125.5 132.1
O13 -1.715 -2.431 0.662 -612.8 -257.6 8.4
H14 1.634 3.904 -0.922 -14.4 -212.1 -47.1
H15 2.426 2.386 -1.693 -46.6 101.4 -47.8
H16 0.942 3.170 -2.217 -343.5 200.9 -664.2
H17 0.938 0.988 1.274 -11.5 118.1 -67.3
H18 2.266 1.188 0.578 738.3 -313.1 -83.0
H19 1.416 2.719 1.129 104.2 -113.4 -44.3
H20 -1.314 2.016 0.258 127.0 2.9 -28.0
H21 -0.407 3.558 0.197 -35.2 -153.6 -147.2
H22 -1.268 2.707 -1.210 -19.3 73.1 -151.0
H23 1.491 0.277 -1.567 130.8 -121.7 -77.5
H24 0.043 0.815 -2.405 -59.5 -5.7 -160.3
H25 -2.160 -1.015 -0.501 152.3 117.4 -73.6
H26 1.419 -1.388 -0.006 -275.9 -102.0 40.9
H27 0.973 -3.747 1.583 771.7 -271.3 30.9
H28 -1.338 -5.131 2.416 6.0 -199.4 133.5
H29 -3.325 -3.829 1.249 -228.0 1.3 -20.1